Conformers (calculated, gas phase, atoms numbered as in the SMILES, hydrogens last, from a machine-learned potential, ±0.1 kcal/mol)

O=C1C[C@@H](Oc2ccccc2)CO1

| conformer | shape | energy above the lowest (kcal/mol) |
| --- | --- | --- |
| 1 | C3-C4-O5-C6 -175°; C4-O5-C6-C7 5° | 0.00 |
| 2 | C3-C4-O5-C6 -73°; C4-O5-C6-C7 173° | 0.00 |
| 3 | C3-C4-O5-C6 -77°; C4-O5-C6-C7 179° | 0.76 |
| 4 | C3-C4-O5-C6 -172°; C4-O5-C6-C7 2° | 1.09 |

CC(C)[C@@H]1C[C@@H]1/C=C/B(O)O

| conformer | shape | energy above the lowest (kcal/mol) |
| --- | --- | --- |
| 1 | C1-C2-C4-C5 150°; C5-C6-C7-C8 149°; C7-C8-B9-O10 2°; C8-B9-O10-H25 -179°; C8-B9-O11-H26 0° | 0.00 |
| 2 | C1-C2-C4-C5 151°; C5-C6-C7-C8 148°; C7-C8-B9-O10 -1°; C8-B9-O10-H25 0°; C8-B9-O11-H26 180° | 0.62 |
| 3 | C1-C2-C4-C5 154°; C5-C6-C7-C8 5°; C7-C8-B9-O10 -178°; C8-B9-O10-H25 0°; C8-B9-O11-H26 -179° | 1.15 |

CC(C)[C@@H]1C[C@H]1/C=C\B(O)O

| conformer | shape | energy above the lowest (kcal/mol) |
| --- | --- | --- |
| 1 | C1-C2-C4-C5 -85°; C5-C6-C7-C8 -150°; C7-C8-B9-O10 -1°; C8-B9-O10-H25 -180°; C8-B9-O11-H26 0° | 0.00 |
| 2 | C1-C2-C4-C5 -83°; C5-C6-C7-C8 -157°; C7-C8-B9-O10 -29°; C8-B9-O10-H25 -4°; C8-B9-O11-H26 178° | 1.21 |
| 3 | C1-C2-C4-C5 -83°; C5-C6-C7-C8 -155°; C7-C8-B9-O10 -38°; C8-B9-O10-H25 -4°; C8-B9-O11-H26 -4° | 2.79 |

FC(F)(F)c1nc(Cl)cs1

| conformer | shape | energy above the lowest (kcal/mol) |
| --- | --- | --- |
| 1 | F1-C2-C5-N6 179° | 0.00 |
| 2 | F1-C2-C5-N6 1° | 0.81 |

CN(/C=C/CO)COc1ccccc1

| conformer | shape | energy above the lowest (kcal/mol) |
| --- | --- | --- |
| 1 | C1-N2-C3-C4 10°; C3-C4-C5-O6 116°; C4-C5-O6-H22 -49°; C1-N2-C7-O8 70°; N2-C7-O8-C9 -179° | 0.00 |
| 2 | C1-N2-C3-C4 9°; C3-C4-C5-O6 -113°; C4-C5-O6-H22 50°; C1-N2-C7-O8 69°; N2-C7-O8-C9 -178° | 0.17 |
| 3 | C1-N2-C3-C4 -5°; C3-C4-C5-O6 114°; C4-C5-O6-H22 -48°; C1-N2-C7-O8 -87°; N2-C7-O8-C9 65° | 0.96 |

COc1ccc(S)cn1

| conformer | shape | energy above the lowest (kcal/mol) |
| --- | --- | --- |
| 1 | C1-O2-C3-C4 179°; C5-C6-S7-H15 82° | 0.00 |
| 2 | C1-O2-C3-C4 -180°; C5-C6-S7-H15 143° | 0.50 |
| 3 | C1-O2-C3-C4 0°; C5-C6-S7-H15 -89° | 4.17 |
| 4 | C1-O2-C3-C4 -1°; C5-C6-S7-H15 -150° | 4.50 |